Geometry and vibrations of N[C@H](CF)Cc1ccccc1, C9H12FN (calculated, isolated molecules, Å, at the energy minimum):

23
N[C@H](CF)Cc1ccccc1 C9H12FN
N 2.14 0.28 0.08
C 1.22 0.37 1.20
C 1.98 0.09 2.47
F 2.96 1.06 2.64
C 0.10 -0.67 1.04
C -0.73 -0.41 -0.19
C -0.47 -1.09 -1.38
C -1.21 -0.80 -2.53
C -2.21 0.16 -2.49
C -2.48 0.83 -1.31
C -1.74 0.55 -0.17
H 2.89 0.95 0.20
H 1.66 0.51 -0.78
H 0.75 1.36 1.30
H 1.33 0.13 3.34
H 2.48 -0.87 2.41
H -0.54 -0.64 1.93
H 0.56 -1.66 0.98
H 0.31 -1.83 -1.41
H -1.00 -1.34 -3.44
H -2.79 0.37 -3.38
H -3.26 1.58 -1.27
H -1.95 1.08 0.76

Vibrational wavenumbers, cm⁻¹: 44, 62, 79, 141, 214, 257, 295, 320, 367, 412, 456, 476, 551, 596, 629, 712, 765, 827, 858, 862, 901, 924, 937, 989, 1006, 1010, 1020, 1051, 1060, 1076, 1114, 1173, 1176, 1199, 1204, 1235, 1265, 1288, 1303, 1335, 1363, 1388, 1402, 1450, 1483, 1490, 1506, 1533, 1633, 1654, 1656, 2974, 3039, 3058, 3092, 3121, 3168, 3177, 3188, 3196, 3208, 3504, 3589
Zero-point energy: 123.0 kcal/mol
Entropy at 298.15 K (vibrations below 60 cm^-1 counted as 60): 422.3 J/(mol K)
Rotational constants (GHz): 2.959, 0.514, 0.487